# Bond lengths and angles (calculated, gas phase, atoms numbered as in the SMILES, hydrogens last)

## O=CC/C=C/[SiH3]

| bond | length (Å) |
| --- | --- |
| O1=C2 | 1.206 |
| C2-C3 | 1.508 |
| C3-C4 | 1.494 |
| C4=C5 | 1.338 |
| C5-Si6 | 1.853 |

| angle | value (degrees) |
| --- | --- |
| O1-C2-C3 | 124.4 |
| C2-C3-C4 | 113.6 |
| C3-C4-C5 | 124.4 |
| C4-C5-Si6 | 122.5 |

## O=CC/C=C\c1ccc(Cl)cc1

| bond | length (Å) |
| --- | --- |
| O1=C2 | 1.207 |
| C2-C3 | 1.509 |
| C3-C4 | 1.503 |
| C4=C5 | 1.340 |
| C5-C6 | 1.470 |
| C6:C7 | 1.399 |
| C7:C8 | 1.387 |
| C8:C9 | 1.389 |
| C9-Cl10 | 1.731 |
| C9:C11 | 1.387 |
| C11:C12 | 1.390 |
| C12:C6 | 1.399 |

| angle | value (degrees) |
| --- | --- |
| O1-C2-C3 | 124.1 |
| C2-C3-C4 | 110.0 |
| C3-C4-C5 | 126.6 |
| C4-C5-C6 | 128.4 |
| C5-C6-C7 | 118.2 |
| C5-C6-C12 | 123.5 |
| C7-C6-C12 | 118.3 |
| C6-C7-C8 | 121.4 |
| C7-C8-C9 | 119.0 |
| C8-C9-Cl10 | 119.4 |
| C8-C9-C11 | 121.0 |
| Cl10-C9-C11 | 119.6 |
| C9-C11-C12 | 119.5 |
| C11-C12-C6 | 120.8 |

## O=CC/C=C/c1ccc([N+](=O)[O-])cc1

| bond | length (Å) |
| --- | --- |
| O1=C2 | 1.205 |
| C2-C3 | 1.509 |
| C3-C4 | 1.491 |
| C4=C5 | 1.336 |
| C5-C6 | 1.467 |
| C6:C7 | 1.398 |
| C7:C8 | 1.387 |
| C8:C9 | 1.385 |
| C9-N10 | 1.466 |
| N10=O11 | 1.222 |
| N10-O12 | 1.223 |
| C9:C13 | 1.388 |
| C13:C14 | 1.385 |
| C14:C6 | 1.401 |

| angle | value (degrees) |
| --- | --- |
| O1-C2-C3 | 124.3 |
| C2-C3-C4 | 113.4 |
| C3-C4-C5 | 123.4 |
| C4-C5-C6 | 125.5 |
| C5-C6-C7 | 119.0 |
| C5-C6-C14 | 122.4 |
| C7-C6-C14 | 118.6 |
| C6-C7-C8 | 121.3 |
| C7-C8-C9 | 118.4 |
| C8-C9-N10 | 119.0 |
| C8-C9-C13 | 122.1 |
| N10-C9-C13 | 118.9 |
| C9-N10-O11 | 117.6 |
| C9-N10-O12 | 117.6 |

## O=CC/C=C/c1cccs1

| bond | length (Å) |
| --- | --- |
| O1=C2 | 1.206 |
| C2-C3 | 1.511 |
| C3-C4 | 1.498 |
| C4=C5 | 1.339 |
| C5-C6 | 1.452 |
| C6:C7 | 1.373 |
| C7:C8 | 1.419 |
| C8:C9 | 1.365 |
| C9:S10 | 1.713 |
| S10:C6 | 1.725 |

| angle | value (degrees) |
| --- | --- |
| O1-C2-C3 | 124.4 |
| C2-C3-C4 | 110.0 |
| C3-C4-C5 | 123.7 |
| C4-C5-C6 | 126.1 |
| C5-C6-C7 | 126.4 |
| C5-C6-S10 | 123.1 |
| C7-C6-S10 | 110.6 |
| C6-C7-C8 | 113.2 |
| C7-C8-C9 | 112.2 |
| C8-C9-S10 | 111.8 |
| C9-S10-C6 | 92.2 |

## O=CC/C=C\c1cccs1

| bond | length (Å) |
| --- | --- |
| O1=C2 | 1.207 |
| C2-C3 | 1.509 |
| C3-C4 | 1.501 |
| C4=C5 | 1.342 |
| C5-C6 | 1.457 |
| C6:C7 | 1.377 |
| C7:C8 | 1.419 |
| C8:C9 | 1.367 |
| C9:S10 | 1.707 |
| S10:C6 | 1.727 |

| angle | value (degrees) |
| --- | --- |
| O1-C2-C3 | 124.2 |
| C2-C3-C4 | 110.4 |
| C3-C4-C5 | 125.8 |
| C4-C5-C6 | 127.6 |
| C5-C6-C7 | 131.3 |
| C5-C6-S10 | 118.3 |
| C7-C6-S10 | 110.4 |
| C6-C7-C8 | 112.8 |
| C7-C8-C9 | 112.8 |
| C8-C9-S10 | 111.5 |
| C9-S10-C6 | 92.5 |